Geometry of C=C(/C=C/c1ccc(C#N)cc1)c1ccccc1, C17H13N (calculated, isolated molecules, Å, at the energy minimum)

31
C=C(/C=C/c1ccc(C#N)cc1)c1ccccc1
C 4.3319 -0.7495 1.0966
C -3.7155 1.9260 -2.1661
H 5.2420 -0.3220 1.4931
H -1.4105 -0.2508 1.8342
N -5.6778 2.9574 -3.5084
H 0.4639 0.2060 -0.5392
C -0.4898 -0.2704 1.2624
C 1.9362 -1.0615 1.2469
C 4.3687 -1.5170 -0.0614
C -4.7991 2.4956 -2.9110
H 3.2130 -2.6617 -1.4632
C 3.1232 -0.5240 1.7463
C -1.6037 0.8148 -0.6959
C 1.9830 -1.8296 0.0803
C 0.6563 -0.8406 1.9649
C 3.1907 -2.0585 -0.5666
H 5.3073 -1.6915 -0.5677
H -0.4636 1.0586 -2.4963
H 1.0705 -2.2592 -0.3104
C 0.5469 -1.1508 3.2688
H -4.8726 1.7031 -0.3712
H -3.0282 0.7344 0.9225
H 1.3727 -1.5849 3.8136
C -2.4696 1.7460 -2.7653
C -1.4300 1.1975 -2.0307
H -0.3774 -0.9786 3.8034
H 3.0906 0.0819 2.6416
C -3.9065 1.5555 -0.8313
H -2.3238 2.0353 -3.7957
C -0.4668 0.2304 0.0150
C -2.8621 1.0081 -0.1092

Rotational constants (GHz): 1.134, 0.161, 0.146